Geometry, calculated (isolated molecules, Å, at the energy minimum):

COc1ccc(CC(=O)NCC=O)cc1, C11H13NO3:

Rotational constants (GHz): 0.931, 0.337, 0.274

28
COc1ccc(CC(=O)NCC=O)cc1 C11H13NO3
C -0.3653 -2.4133 2.9662
H -0.0018 -0.5243 1.3848
H -0.4269 -3.1834 3.7519
C 0.7458 1.0600 2.4769
C 0.3394 -1.1509 3.3630
H -1.9052 -1.5229 -3.4889
C 0.0330 0.0276 -2.4987
C 1.3249 0.2692 -2.0252
C -1.3464 -0.8914 -4.1811
H 1.3509 -1.4119 3.6924
C 0.6365 1.9998 1.2837
C -0.8560 1.1057 -0.5410
H -1.7163 1.4322 0.0299
H -0.1560 -0.7276 4.2416
C -1.0636 0.4494 -1.7547
H 1.5474 2.5965 1.2886
H -2.0719 0.2796 -2.0982
H -0.1830 2.6817 1.5163
C 0.4214 1.3473 -0.0511
H 2.5158 1.0934 -0.4597
O -0.8363 -2.6001 1.8706
C 1.5098 0.9173 -0.8183
N 0.3494 -0.2175 2.2776
O -0.0481 -0.6203 -3.6893
H 2.1642 -0.0624 -2.6192
H -1.9007 0.0316 -4.3594
H -1.2070 -1.4168 -5.1196
O 1.1460 1.4516 3.5609

COc1ccc(CC(=O)NCNC(C)=O)cc1, C12H16N2O3:

Rotational constants (GHz): 0.710, 0.249, 0.204

33
COc1ccc(CC(=O)NCNC(C)=O)cc1 C12H16N2O3
C 1.9453 -2.0664 1.0833
N 1.1621 -0.8620 1.2238
H 0.1219 1.5904 -0.9549
C -0.7030 1.4482 -0.2678
C -0.4586 1.4231 1.1007
H 0.2834 -0.7956 0.7384
C -1.9874 1.2853 -0.7857
H 0.9270 1.8995 2.6700
H 1.2654 -2.8858 0.8763
H -1.3842 1.2068 3.0270
H -3.6721 0.9277 2.1240
H 4.5240 -1.5716 -1.9009
C -1.5472 1.2316 1.9571
H 1.5145 2.2766 1.0694
O 2.9358 0.2808 2.0156
C 3.5423 -1.7718 -2.3233
O 1.3280 -2.2579 -1.5619
H 3.6004 -2.6451 -2.9689
C -3.0562 1.0965 0.0854
H -2.1328 1.3059 -1.8542
N 2.9176 -1.9970 0.0192
H -4.0654 0.1470 -2.2074
H -5.6685 0.8009 -1.8080
C -4.6000 0.9495 -1.6970
O -4.3459 0.9284 -0.3052
C 0.9381 1.5465 1.6384
H 2.4797 -2.2452 2.0110
C 1.7723 0.2732 1.6416
H 3.2292 -0.9276 -2.9332
C -2.8298 1.0727 1.4632
C 2.4899 -2.0232 -1.2743
H 3.7926 -1.5507 0.2323
H -4.3185 1.9092 -2.1335

COc1ccc(CC(=O)NCOC(C)=O)cc1, C12H15NO4:

Rotational constants (GHz): 0.691, 0.345, 0.278

32
COc1ccc(CC(=O)NCOC(C)=O)cc1 C12H15NO4
O -0.1733 -2.9455 -0.4346
C -1.7880 0.2806 2.1528
H -1.9066 1.0868 2.8721
C 1.1753 3.0031 -2.9453
C -1.3029 0.7991 0.8200
O 0.1891 1.9915 -2.8766
H 1.5975 -2.1679 -2.1488
O 1.3272 -2.2586 1.0889
H 1.0023 2.9425 -0.4522
C 0.4103 -2.7148 2.1064
H 1.3866 3.1432 -3.9998
H 2.0885 2.7026 -2.4285
H -1.3845 -2.0578 1.3464
C 0.2258 2.1935 -0.4499
C -0.2575 1.6507 -1.6382
H 0.0979 2.1643 1.6875
O 0.1045 -0.3314 3.5010
C -1.2625 0.6840 -1.5996
H 2.8275 -1.8962 -0.8750
H -1.6246 0.2726 -2.5306
C 0.8720 -2.4012 -0.1689
N -0.7735 -1.9252 2.1359
C -1.7763 0.2692 -0.3824
C 1.7890 -1.7607 -1.1622
H -2.7421 -0.2338 2.0345
H 0.9491 -2.5951 3.0374
H 1.5719 -0.6917 -1.1705
C -0.2972 1.7575 0.7658
H -2.5573 -0.4809 -0.3703
H 0.8095 3.9385 -2.5188
C -0.7352 -0.6673 2.6928
H 0.1572 -3.7515 1.9106

COc1ccc(CNC(=O)C[C@@H]2CO2)cc1, C12H15NO3:

Rotational constants (GHz): 0.908, 0.309, 0.287

31
COc1ccc(CNC(=O)C[C@@H]2CO2)cc1 C12H15NO3
H 2.4398 -0.4833 3.6442
H 0.3972 2.5922 -2.3808
H 1.5051 -2.0237 -2.0782
O -1.9307 3.0294 -1.5208
C -3.2486 3.1481 -1.0220
C 2.0186 -0.6701 2.6629
C 0.0150 -0.6446 -1.3829
H 2.3051 -1.3856 0.1138
C 0.8715 -2.3565 1.1339
H -3.9371 2.5018 -1.5690
C -1.2752 -0.5379 -0.8759
C 1.3870 0.4556 1.9786
H 2.5727 -2.7031 2.3951
H 1.6156 0.4366 -2.3278
H -1.7426 -1.4090 -0.4372
H 1.3507 1.4207 2.4652
H 0.6304 0.2701 1.2252
C -1.9646 0.6745 -0.9018
C -0.0578 1.7077 -1.9587
C 1.6542 -2.1127 2.4105
H -3.5312 4.1851 -1.1682
H -3.2925 2.9055 0.0413
C 0.7864 -1.9333 -1.2652
N 1.5213 -2.0115 -0.0086
O 2.7122 0.0242 1.6184
C 0.6116 0.4969 -1.9255
C -1.3524 1.8011 -1.4442
H -2.9652 0.7214 -0.5012
H 0.1152 -2.7872 -1.3000
O -0.2487 -2.8415 1.1474
H 1.0369 -2.4711 3.2315

COc1ccc(CNC(=O)C[N+](=O)[O-])cc1, C10H12N2O4:

Rotational constants (GHz): 1.239, 0.210, 0.201

28
COc1ccc(CNC(=O)C[N+](=O)[O-])cc1 C10H12N2O4
H -0.5083 1.1581 -2.1538
O -5.1030 -1.4142 2.1971
H 4.9722 -0.8818 -3.0120
C 2.5355 0.1137 -1.1221
O -3.8538 -1.7580 0.4579
H 3.1779 0.0052 0.9124
C -1.9827 -0.0811 2.1441
C 3.9601 -0.5079 -2.9024
H -1.7813 2.0483 -0.3101
H 3.2575 -1.2299 -3.3219
C 0.2916 0.9009 -1.4704
O 3.7538 -0.3425 -1.5132
H 3.8637 0.4414 -3.4318
N -4.0214 -1.5155 1.6500
C 2.3564 0.2564 0.2569
C 1.5002 0.4376 -1.9922
O -1.3000 0.4004 3.0299
H 1.6155 0.3423 -3.0605
H -3.1219 -1.2540 3.5134
H -2.1828 -2.2078 2.3242
C -1.2255 1.4974 0.4466
C 0.0988 1.0426 -0.1041
C -2.8011 -1.3276 2.4826
C 1.1523 0.7145 0.7575
N -2.0615 0.3864 0.8873
H 1.0138 0.8184 1.8256
H -1.0826 2.1433 1.3099
H -2.5232 -0.1867 0.1991